Computed conformers (isolated molecules, atoms numbered as in the SMILES, hydrogens last, from a machine-learned potential, ±0.4 kJ/mol):

NC(=O)/C=C/[C@H](O)c1ccco1:

conformer	shape	ΔE (kJ/mol)
1	H13-N1-C2-O3 -179°; N1-C2-C4-C5 179°; C4-C5-C6-O7 3°; C5-C6-O7-H18 -173°; C5-C6-C8-C9 8°	0.0
2	H13-N1-C2-O3 6°; N1-C2-C4-C5 179°; C4-C5-C6-O7 133°; C5-C6-O7-H18 -66°; C5-C6-C8-C9 -111°	5.6
3	H13-N1-C2-O3 -7°; N1-C2-C4-C5 -178°; C4-C5-C6-O7 -115°; C5-C6-O7-H18 -72°; C5-C6-C8-C9 -118°	8.4
4	H13-N1-C2-O3 8°; N1-C2-C4-C5 176°; C4-C5-C6-O7 -127°; C5-C6-O7-H18 48°; C5-C6-C8-C9 106°	8.7

NC(=O)/C=C\[C@H](O)c1ccco1:

conformer	shape	ΔE (kJ/mol)
1	H13-N1-C2-O3 -172°; N1-C2-C4-C5 -166°; C4-C5-C6-O7 -67°; C5-C6-O7-H18 70°; C5-C6-C8-C9 126°; hydrogen bond O7-H···O3 1.88 Å	0.0
2	H13-N1-C2-O3 3°; N1-C2-C4-C5 173°; C4-C5-C6-O7 44°; C5-C6-O7-H18 -55°; C5-C6-C8-C9 121°; hydrogen bond O7-H···O3 1.73 Å	4.2
3	H13-N1-C2-O3 172°; N1-C2-C4-C5 169°; C4-C5-C6-O7 48°; C5-C6-O7-H18 -56°; C5-C6-C8-C9 120°; hydrogen bond O7-H···O3 1.74 Å	4.2

NC(=O)/C=C/[C@H](O)c1ccncc1:

conformer	shape	ΔE (kJ/mol)
1	H14-N1-C2-O3 5°; N1-C2-C4-C5 179°; C4-C5-C6-O7 2°; C5-C6-O7-H19 -175°; C5-C6-C8-C9 -113°	0.0
2	H14-N1-C2-O3 -170°; N1-C2-C4-C5 -177°; C4-C5-C6-O7 7°; C5-C6-O7-H19 64°; C5-C6-C8-C9 -74°	2.9
3	H14-N1-C2-O3 -8°; N1-C2-C4-C5 -176°; C4-C5-C6-O7 9°; C5-C6-O7-H19 65°; C5-C6-C8-C9 -68°	2.9
4	H14-N1-C2-O3 5°; N1-C2-C4-C5 177°; C4-C5-C6-O7 -122°; C5-C6-O7-H19 51°; C5-C6-C8-C9 -66°	3.0
5	H14-N1-C2-O3 7°; N1-C2-C4-C5 177°; C4-C5-C6-O7 133°; C5-C6-O7-H19 174°; C5-C6-C8-C9 83°	3.8

N[C@H](O)/C=C\C(=O)C(F)F:

conformer	shape	ΔE (kJ/mol)
1	H11-N1-C2-O3 54°; N1-C2-O3-H14 166°; N1-C2-C4-C5 -163°; C4-C5-C6-O7 -17°; C5-C6-C8-F9 58°; hydrogen bond O3-H···O7 2.08 Å	0.0
2	H11-N1-C2-O3 -166°; N1-C2-O3-H14 44°; N1-C2-C4-C5 -80°; C4-C5-C6-O7 12°; C5-C6-C8-F9 -62°	2.4
3	H11-N1-C2-O3 63°; N1-C2-O3-H14 -62°; N1-C2-C4-C5 86°; C4-C5-C6-O7 -4°; C5-C6-C8-F9 -57°; hydrogen bond O3-H···O7 1.86 Å	4.7

N[C@H](O)/C=C\C(=O)Cl:

conformer	shape	ΔE (kJ/mol)
1	H9-N1-C2-O3 54°; N1-C2-O3-H12 166°; N1-C2-C4-C5 -163°; C4-C5-C6-O7 -16°; hydrogen bond O3-H···O7 2.13 Å	0.0
2	H9-N1-C2-O3 -165°; N1-C2-O3-H12 44°; N1-C2-C4-C5 -79°; C4-C5-C6-O7 11°	1.5
3	H9-N1-C2-O3 63°; N1-C2-O3-H12 -60°; N1-C2-C4-C5 81°; C4-C5-C6-O7 -3°; hydrogen bond O3-H···O7 1.92 Å	5.5
4	H9-N1-C2-O3 -68°; N1-C2-O3-H12 -39°; N1-C2-C4-C5 -89°; C4-C5-C6-O7 16°	7.1

N[C@H](O)/C=C/C(=O)S:

conformer	shape	ΔE (kJ/mol)
1	H9-N1-C2-O3 80°; N1-C2-O3-H12 39°; N1-C2-C4-C5 116°; C4-C5-C6-O7 1°; C5-C6-S8-H15 180°	0.0
2	H9-N1-C2-O3 -58°; N1-C2-O3-H12 168°; N1-C2-C4-C5 115°; C4-C5-C6-O7 -3°; C5-C6-S8-H15 180°	0.9
3	H9-N1-C2-O3 -66°; N1-C2-O3-H12 67°; N1-C2-C4-C5 127°; C4-C5-C6-O7 176°; C5-C6-S8-H15 179°	2.0
4	H9-N1-C2-O3 -160°; N1-C2-O3-H12 39°; N1-C2-C4-C5 116°; C4-C5-C6-O7 180°; C5-C6-S8-H15 -180°	2.8
5	H9-N1-C2-O3 -168°; N1-C2-O3-H12 42°; N1-C2-C4-C5 -114°; C4-C5-C6-O7 -5°; C5-C6-S8-H15 -180°	3.1